Bond dissociation enthalpies, computed (gas phase, 298.15 K, some bonds left out, machine-learned potential, ±0.02 eV):

**C=Cc1cccc2cc(C(F)(F)F)[nH]c12**

bond: radicals formed | bond dissociation enthalpy (eV)
- N-H: C=Cc1cccc2c1[N]C(C(F)(F)F)=C2 + hydrogen atom, [H] | 3.961
- C-H: C=[C]c1cccc2cc(C(F)(F)F)[nH]c12 + hydrogen atom, [H] | 4.365
- C-H: [CH]=Cc1cccc2cc(C(F)(F)F)[nH]c12 + hydrogen atom, [H] | 4.707
- C-H: C=Cc1c[c]cc2cc(C(F)(F)F)[nH]c12 + hydrogen atom, [H] | 4.913
- C-H: C=Cc1[c]ccc2cc(C(F)(F)F)[nH]c12 + hydrogen atom, [H] | 4.914
- C-H: C=Cc1cc[c]c2cc(C(F)(F)F)[nH]c12 + hydrogen atom, [H] | 4.930
- C-C: C=Cc1cccc2c[c][nH]c12 + F[C](F)F | 5.000
- C-C: vinyl radical, [CH]=C + FC(F)(F)c1cc2ccc[c]c2[nH]1 | 5.063
- C-F: C=Cc1cccc2cc([C](F)F)[nH]c12 + fluorine atom, [F] | 5.104
- C-H: C=Cc1cccc2[c]c(C(F)(F)F)[nH]c12 + hydrogen atom, [H] | 5.238

**O=Cc1ccccc1F**

- C-H: O=[C]c1ccccc1F + hydrogen atom, [H] | 3.976
- C-C: formyl radical, [CH]=O + Fc1[c]cccc1 | 4.321
- C-H: O=Cc1cc[c]cc1F + hydrogen atom, [H] | 4.905
- C-H: O=Cc1c[c]ccc1F + hydrogen atom, [H] | 4.935
- C-H: O=Cc1[c]cccc1F + hydrogen atom, [H] | 4.995
- C-H: O=Cc1ccc[c]c1F + hydrogen atom, [H] | 5.008
- C-F: O=Cc1[c]cccc1 + fluorine atom, [F] | 5.438

**CC=C=CC(N)=O**

- C-C: [CH]=C=CC + N[C]=O | 3.401
- C-C: methyl radical, [CH3] + [CH]=C=CC(N)=O | 3.416
- C-H: C[C]=C=CC(N)=O + hydrogen atom, [H] | 3.701
- C-H: [CH2]C=C=CC(N)=O + hydrogen atom, [H] | 3.872
- C-N: CC=C=C[C]=O + amino radical, [NH2] | 4.296
- N-H: CC=C=CC([NH])=O + hydrogen atom, [H] | 4.864